Geometry, computed (isolated molecules, Å, at the energy minimum):

C=C(C)[C@]1(CO)CCO[C@@H]([N+](=O)[O-])C[C@H](CC(=O)c2nnn[nH]2)C1, C14H21N5O5:

45
C=C(C)[C@]1(CO)CCO[C@@H]([N+](=O)[O-])C[C@H](CC(=O)c2nnn[nH]2)C1 C14H21N5O5
C 0.7929 2.1858 -3.6792
C 0.5736 1.1416 -2.8707
C 0.7076 -0.2541 -3.4129
C 0.2217 1.3543 -1.3911
C -0.7760 2.5210 -1.2665
O -1.9516 2.3368 -2.0270
C 1.4797 1.7954 -0.6259
C 2.6481 0.8150 -0.5950
O 2.2964 -0.5727 -0.4979
C 1.7986 -1.0817 0.6723
N 2.9407 -1.4438 1.6370
O 2.6704 -2.2796 2.4844
O 4.0046 -0.8666 1.5163
C 0.8302 -0.2215 1.4658
C -0.5172 0.0219 0.7499
C -1.4928 -1.0937 1.1178
C -1.9402 -1.0523 2.5510
O -1.6987 -0.1515 3.3271
C -2.7582 -2.1943 3.0248
N -3.1159 -3.2714 2.3607
N -3.8540 -4.0085 3.2278
N -3.9477 -3.4145 4.3749
N -3.2643 -2.2734 4.2625
C -0.4547 0.1074 -0.7829
H 1.0713 2.0340 -4.7129
H 0.7220 3.2110 -3.3411
H 1.0285 -0.2220 -4.4517
H -0.2409 -0.7905 -3.3664
H 1.4342 -0.8312 -2.8402
H -1.1002 2.6072 -0.2295
H -0.2852 3.4627 -1.5279
H -1.6821 2.2768 -2.9482
H 1.1850 2.0923 0.3806
H 1.8628 2.7000 -1.1046
H 3.1789 0.8593 -1.5434
H 3.3502 1.0755 0.1957
H 1.3693 -2.0548 0.4380
H 0.6495 -0.7351 2.4090
H 1.3255 0.7107 1.7259
H -0.9261 0.9504 1.1523
H -2.4014 -1.0384 0.5107
H -1.0815 -2.0870 0.9157
H -3.1786 -1.6236 5.0259
H -1.4820 0.1051 -1.1547
H 0.0078 -0.8023 -1.1566

Rotational constants (GHz): 0.326, 0.143, 0.113

C=C(C)[C@]1(Cl)CSc2c1c[nH]c2C(=O)O, C10H10ClNO2S:

25
C=C(C)[C@]1(Cl)CSc2c1c[nH]c2C(=O)O C10H10ClNO2S
C 0.6136 -0.9774 2.4439
C -0.5337 -0.3531 2.1690
C -1.6601 -0.3022 3.1598
C -0.7863 0.2581 0.8106
Cl -1.4424 1.9543 1.0578
C -1.8515 -0.5519 0.0376
S -1.6487 -0.2669 -1.7548
C 0.0143 0.1491 -1.4876
C 0.3551 0.3652 -0.1364
C 1.6756 0.7683 -0.1007
N 2.1315 0.7824 -1.3778
C 1.1344 0.4066 -2.2521
C 1.4126 0.3591 -3.6700
O 2.4915 0.6076 -4.1601
O 0.3327 0.0074 -4.3921
H 1.4172 -1.0442 1.7271
H 0.7549 -1.4557 3.4031
H -1.8513 0.7201 3.4801
H -1.4206 -0.9064 4.0315
H -2.5860 -0.6803 2.7239
H -1.6753 -1.6097 0.2339
H -2.8626 -0.2857 0.3308
H 2.3066 1.0520 0.7225
H 3.0633 1.0011 -1.6851
H 0.6151 0.0021 -5.3149

Rotational constants (GHz): 0.975, 0.320, 0.286

C=C(C)[C@]1(Sc2nnco2)SCCCC[C@H]1C#N, C12H15N3OS2:

33
C=C(C)[C@]1(Sc2nnco2)SCCCC[C@H]1C#N C12H15N3OS2
C -1.5184 -2.3171 0.8208
C -0.2672 -1.8476 0.8507
C 0.8186 -2.5895 1.5752
C 0.0798 -0.5733 0.0666
S 1.7208 0.1395 0.5526
C 1.2569 1.0151 1.9742
N 1.3335 2.2943 2.1477
N 0.8897 2.5351 3.4523
C 0.5823 1.3812 3.9317
O 0.7983 0.3603 3.0764
S -1.2706 0.6123 0.3753
C -0.7206 2.1101 -0.4754
C -1.1424 2.2206 -1.9338
C -0.9432 0.9432 -2.7439
C 0.3656 0.1959 -2.4670
C 0.2148 -0.9447 -1.4420
C 1.3256 -1.8939 -1.6145
N 2.2121 -2.6215 -1.7672
H -1.7633 -3.2372 1.3321
H -2.3181 -1.8087 0.3013
H 1.2060 -2.0056 2.4079
H 1.6568 -2.8154 0.9179
H 0.4177 -3.5242 1.9614
H 0.1868 1.1526 4.9042
H 0.3605 2.1692 -0.3617
H -1.1350 2.9269 0.1147
H -0.5616 3.0325 -2.3787
H -2.1908 2.5150 -1.9944
H -1.7789 0.2657 -2.5597
H -0.9859 1.1996 -3.8026
H 1.1601 0.8757 -2.1549
H 0.7094 -0.2730 -3.3888
H -0.6992 -1.4931 -1.6783

Rotational constants (GHz): 0.497, 0.348, 0.274

C=C(C)[C@H]1CCc2cc(OC[C@]34CCNC[C@H]3OCO4)ncc21, C18H24N2O3:

47
C=C(C)[C@H]1CCc2cc(OC[C@]34CCNC[C@H]3OCO4)ncc21 C18H24N2O3
C 3.5941 -0.9122 -3.2512
C 3.1840 -2.1634 -3.4699
C 3.8348 -3.0405 -4.4997
C 2.0523 -2.8123 -2.7005
C 2.5924 -3.7803 -1.6122
C 2.7222 -2.9221 -0.3420
C 1.6309 -1.9030 -0.5236
C 1.0236 -1.0771 0.3941
C 0.0226 -0.2236 -0.0958
O -0.5773 0.5756 0.8156
C -1.6149 1.4251 0.3291
C -2.1619 2.2108 1.5125
C -1.1115 3.1271 2.1121
C -1.5469 3.7208 3.4455
N -2.0059 2.7153 4.3968
C -3.1408 1.9852 3.8539
C -2.8755 1.3035 2.5107
O -4.1010 1.0328 1.8320
C -4.4230 2.2043 1.1126
O -3.2543 3.0001 1.0279
N -0.3618 -0.1592 -1.3563
C 0.2534 -0.9703 -2.2378
C 1.2431 -1.8527 -1.8682
H 3.1101 -0.2719 -2.5271
H 4.4250 -0.4999 -3.8073
H 4.6780 -2.5399 -4.9701
H 4.1904 -3.9735 -4.0598
H 3.1156 -3.3105 -5.2758
H 1.4278 -3.3559 -3.4138
H 3.5292 -4.2545 -1.8988
H 1.8549 -4.5648 -1.4401
H 3.6902 -2.4175 -0.3098
H 2.6181 -3.5006 0.5743
H 1.2729 -1.0698 1.4453
H -1.2237 2.1131 -0.4209
H -2.4009 0.8257 -0.1293
H -0.8887 3.9116 1.3854
H -0.1999 2.5432 2.2544
H -0.7260 4.2803 3.8925
H -2.3713 4.4187 3.2892
H -1.2503 2.0753 4.6135
H -3.9551 2.7006 3.7193
H -3.4810 1.2438 4.5755
H -2.3546 0.3556 2.6375
H -5.1904 2.7911 1.6230
H -4.7687 1.9044 0.1223
H -0.0800 -0.8885 -3.2650

Rotational constants (GHz): 0.738, 0.100, 0.098

C=C(C)[C@H]1CCc2cc(OC[C@]34CCNC[C@@H]3OCO4)ncc21, C18H24N2O3:

47
C=C(C)[C@H]1CCc2cc(OC[C@]34CCNC[C@@H]3OCO4)ncc21 C18H24N2O3
C -0.8563 3.5522 3.5709
C -1.0674 3.3279 2.2718
C -0.1285 3.8359 1.2168
C -2.2667 2.5341 1.8104
C -3.1682 3.2931 0.7980
C -2.7842 2.7939 -0.6095
C -2.1491 1.4569 -0.3431
C -1.8107 0.4538 -1.2223
C -1.1814 -0.6770 -0.6809
O -0.8703 -1.6466 -1.5696
C -0.0708 -2.7460 -1.1468
C 1.3819 -2.6426 -1.6323
C 2.0923 -3.9541 -1.3627
C 2.3336 -4.0592 0.1599
N 2.9704 -2.8998 0.7871
C 2.3368 -1.6151 0.4620
C 2.2327 -1.5366 -1.0430
O 1.6748 -0.3843 -1.6486
C 1.4529 -0.8065 -2.9843
O 1.3710 -2.2345 -2.9998
N -0.9092 -0.8382 0.6001
C -1.2458 0.1561 1.4424
C -1.8642 1.3109 1.0184
H -1.5384 3.1791 4.3229
H 0.0042 4.1123 3.9109
H -0.6362 4.5239 0.5382
H 0.2595 3.0141 0.6127
H 0.7111 4.3616 1.6658
H -2.8427 2.2582 2.6944
H -4.2065 3.0308 0.9988
H -3.0773 4.3731 0.9019
H -3.6425 2.7226 -1.2761
H -2.0575 3.4538 -1.0874
H -2.0038 0.5038 -2.2843
H -0.1439 -2.8666 -0.0700
H -0.5035 -3.6162 -1.6401
H 1.5111 -4.8101 -1.7114
H 3.0429 -3.9538 -1.8984
H 2.9541 -4.9294 0.3696
H 1.3822 -4.2274 0.6670
H 3.9424 -2.8650 0.5057
H 1.3556 -1.5594 0.9305
H 2.9514 -0.8110 0.8626
H 3.2483 -1.6821 -1.4431
H 0.5207 -0.3633 -3.3282
H 2.2929 -0.5205 -3.6220
H -0.9978 -0.0028 2.4851

Rotational constants (GHz): 0.535, 0.154, 0.141

C=C(C)[C@H]1CCc2cc(OC[C@@]34CCNC[C@H]3OCO4)ncc21, C18H24N2O3:

47
C=C(C)[C@H]1CCc2cc(OC[C@@]34CCNC[C@H]3OCO4)ncc21 C18H24N2O3
C -1.4577 -3.6196 2.7151
C -0.1693 -3.9671 2.6836
C 0.3684 -5.0850 3.5288
C 0.8512 -3.2900 1.7926
C 1.1917 -4.1642 0.5538
C 0.2313 -3.6921 -0.5515
C -0.0017 -2.2508 -0.1928
C -0.5028 -1.2172 -0.9508
C -0.6168 0.0315 -0.3194
O -1.0856 1.0335 -1.0978
C -1.3883 2.2928 -0.4922
C -0.3624 3.4173 -0.6948
C 1.0615 3.0808 -0.3015
C 1.6979 2.2120 -1.3997
N 1.5250 2.7949 -2.7376
C 0.1319 3.0568 -3.1280
C -0.3282 4.0304 -2.0776
O -1.6218 4.5989 -2.1756
C -1.7694 5.2123 -0.9090
O -0.9454 4.5112 0.0306
N -0.2790 0.2691 0.9340
C 0.1977 -0.7596 1.6603
C 0.3584 -2.0246 1.1407
H -1.8423 -2.8007 2.1237
H -2.1553 -4.1496 3.3491
H 0.8446 -5.8524 2.9165
H 1.1301 -4.7098 4.2152
H -0.4210 -5.5535 4.1123
H 1.7512 -3.1133 2.3868
H 1.1049 -5.2299 0.7565
H 2.2185 -3.9620 0.2477
H 0.6390 -3.8232 -1.5525
H -0.7153 -4.2350 -0.5045
H -0.8016 -1.3258 -1.9835
H -1.5139 2.1684 0.5797
H -2.3283 2.6061 -0.9422
H 1.1005 2.5545 0.6510
H 1.6132 4.0174 -0.2121
H 2.7700 2.1506 -1.2132
H 1.3003 1.1964 -1.3374
H 1.9656 2.1953 -3.4202
H -0.5044 2.1671 -3.1482
H 0.1323 3.5176 -4.1145
H 0.4144 4.8374 -2.0479
H -2.8184 5.1551 -0.6222
H -1.4266 6.2494 -0.9386
H 0.4559 -0.5313 2.6873

Rotational constants (GHz): 0.710, 0.119, 0.113